Calculated positions (Å) and forces (kcal/mol/Å, ±0.2), distorted molecules. Atoms in the order of the SMILES, hydrogens last

O[C@@H](C1CCC1)[C@H](O)Cc1ccccc1

Energy above the relaxed shape: 8.7 kcal/mol

| atom | x (Å) | y (Å) | z (Å) | Fx (kcal/mol/Å) | Fy (kcal/mol/Å) | Fz (kcal/mol/Å) |
| --- | --- | --- | --- | --- | --- | --- |
| O1 | -1.053 | -1.593 | -2.024 | -4.9 | -0.2 | -20.9 |
| C2 | -0.461 | -1.713 | -0.772 | 20.8 | 0.2 | 7.2 |
| C3 | 1.030 | -1.967 | -0.964 | -1.9 | 16.2 | 2.7 |
| C4 | 1.884 | -2.209 | 0.333 | 14.7 | 11.9 | -27.1 |
| C5 | 2.641 | -3.264 | -0.508 | 55.3 | -24.4 | 23.8 |
| C6 | 1.510 | -3.332 | -1.485 | -39.8 | -13.5 | 3.1 |
| C7 | -0.718 | -0.474 | 0.065 | -19.3 | 10.9 | -10.1 |
| O8 | -2.148 | -0.403 | 0.133 | 1.0 | -7.2 | -4.7 |
| C9 | -0.145 | 0.833 | -0.518 | 39.8 | -14.7 | 18.4 |
| C10 | -0.562 | 2.042 | 0.282 | -15.7 | 6.1 | -5.3 |
| C11 | -1.680 | 2.810 | -0.098 | 21.5 | -36.6 | -32.2 |
| C12 | -2.069 | 3.873 | 0.655 | -41.3 | 20.7 | -26.0 |
| C13 | -1.397 | 4.222 | 1.784 | -3.4 | 9.3 | 20.5 |
| C14 | -0.327 | 3.482 | 2.235 | 3.4 | 6.8 | 9.8 |
| C15 | 0.070 | 2.407 | 1.468 | 18.6 | -19.9 | 1.4 |
| H16 | -1.958 | -1.296 | -1.898 | -1.0 | -0.3 | 3.1 |
| H17 | -0.898 | -2.559 | -0.224 | 1.3 | -0.5 | 0.7 |
| H18 | 1.486 | -1.155 | -1.573 | -8.1 | -9.9 | 8.9 |
| H19 | 1.322 | -2.638 | 1.134 | -10.7 | -7.5 | 10.5 |
| H20 | 2.485 | -1.369 | 0.709 | -6.6 | -5.4 | -1.9 |
| H21 | 2.975 | -4.219 | 0.006 | -11.9 | 24.1 | -12.5 |
| H22 | 3.570 | -2.838 | -0.957 | -17.3 | -3.4 | 6.5 |
| H23 | 1.675 | -3.471 | -2.538 | 6.7 | 3.2 | -8.7 |
| H24 | 0.771 | -4.104 | -1.183 | 8.6 | 7.9 | -1.7 |
| H25 | -0.349 | -0.654 | 1.059 | 9.8 | 1.7 | 12.8 |
| H26 | -2.391 | 0.440 | 0.510 | -1.8 | 7.2 | 3.6 |
| H27 | -0.401 | 0.899 | -1.571 | -3.6 | 3.0 | -0.9 |
| H28 | 0.985 | 0.712 | -0.447 | -28.7 | 7.2 | -4.3 |
| H29 | -2.164 | 2.566 | -1.054 | 0.9 | 3.3 | 12.8 |
| H30 | -2.950 | 4.433 | 0.294 | 14.4 | -3.2 | 11.0 |
| H31 | -1.769 | 5.043 | 2.341 | -2.0 | 15.9 | 12.2 |
| H32 | 0.165 | 3.762 | 3.177 | -2.7 | -6.9 | -13.8 |
| H33 | 0.908 | 1.812 | 1.798 | 3.9 | -2.0 | 0.9 |

Bond to hydrogen, length, relaxed length, force on H away from its neighbour:
O1–H16 0.961 0.963 1.3
C2–H17 1.099 1.099 0.2
C3–H18 1.113 1.090 -15.4
C4–H19 1.068 1.091 16.5
C4–H20 1.099 1.089 -8.4
C5–H21 1.135 1.087 -29.4
C5–H22 1.116 1.090 -18.3
C6–H23 1.075 1.085 9.1
C6–H24 1.111 1.091 -11.7
C7–H25 1.075 1.096 14.9
O8–H26 0.955 0.962 8.2
C9–H27 1.086 1.090 1.9
C9–H28 1.139 1.091 -29.5
C11–H29 1.099 1.082 -12.3
C12–H30 1.105 1.082 -16.7
C13–H31 1.060 1.080 19.4
C14–H32 1.099 1.082 -14.8
C15–H33 1.079 1.083 4.4

COC[C@H]1COC(=O)[C@H]1S

Energy above the relaxed shape: 29.7 kcal/mol

| atom | x (Å) | y (Å) | z (Å) | Fx (kcal/mol/Å) | Fy (kcal/mol/Å) | Fz (kcal/mol/Å) |
| --- | --- | --- | --- | --- | --- | --- |
| C1 | 3.077 | 0.289 | 1.097 | -115.7 | 46.2 | 119.7 |
| O2 | 1.668 | -0.223 | 1.120 | 56.4 | -1.4 | 45.3 |
| C3 | 1.052 | 0.010 | -0.044 | -27.4 | 10.9 | -83.6 |
| C4 | -0.382 | -0.615 | -0.026 | 58.5 | 59.0 | 15.7 |
| C5 | -1.131 | 0.003 | 1.150 | -23.9 | 44.1 | -28.7 |
| O6 | -2.522 | -0.281 | 0.747 | 6.9 | 16.8 | 48.0 |
| C7 | -2.599 | -0.422 | -0.547 | -10.5 | -25.9 | -37.9 |
| O8 | -3.580 | -0.732 | -1.150 | -34.7 | 2.6 | -1.0 |
| C9 | -1.292 | -0.336 | -1.224 | 51.0 | -44.0 | -30.8 |
| S10 | -1.129 | 1.321 | -1.979 | 1.2 | -6.5 | 3.7 |
| H11 | 3.534 | -0.143 | 0.373 | 71.8 | -63.6 | -109.5 |
| H12 | 3.458 | -0.028 | 2.077 | 1.6 | 11.0 | -11.0 |
| H13 | 3.016 | 1.377 | 0.965 | 6.3 | -6.4 | 4.7 |
| H14 | 1.628 | -0.416 | -0.933 | -12.5 | 7.8 | 18.9 |
| H15 | 0.968 | 1.109 | -0.249 | -0.9 | -11.8 | 1.7 |
| H16 | -0.197 | -1.639 | 0.182 | -9.6 | -27.0 | -4.2 |
| H17 | -0.955 | -0.433 | 2.105 | 0.8 | -9.8 | 11.3 |
| H18 | -1.005 | 1.168 | 1.243 | -4.5 | -50.3 | -8.2 |
| H19 | -1.144 | -1.166 | -2.079 | -14.6 | 44.2 | 46.7 |
| H20 | -2.231 | 1.107 | -2.708 | -0.1 | 4.1 | -0.9 |

Bond to hydrogen, length, relaxed length, force on H away from its neighbour:
C1–H11 0.959 1.093 145.5
C1–H12 1.098 1.085 -12.4
C1–H13 1.098 1.093 -7.3
C3–H14 1.142 1.097 -23.9
C3–H15 1.121 1.096 -11.8
C4–H16 1.061 1.093 23.6
C5–H17 1.064 1.085 14.3
C5–H18 1.175 1.090 -51.0
C9–H19 1.201 1.086 -65.6
S10–H20 1.339 1.339 -0.1

C=C(C)C/N=C(/CCF)OC

Energy above the relaxed shape: 272.2 kcal/mol

| atom | x (Å) | y (Å) | z (Å) | Fx (kcal/mol/Å) | Fy (kcal/mol/Å) | Fz (kcal/mol/Å) |
| --- | --- | --- | --- | --- | --- | --- |
| C1 | 1.150 | -1.367 | -2.371 | 180.5 | 0.6 | -70.4 |
| C2 | -0.059 | -1.456 | -2.246 | -237.3 | 3.7 | 136.5 |
| C3 | -1.094 | -2.320 | -2.973 | -76.1 | 136.0 | 68.7 |
| C4 | -0.642 | -0.667 | -0.841 | -74.5 | 50.1 | -290.5 |
| N5 | 0.168 | 0.064 | -0.206 | 179.2 | 4.4 | -49.5 |
| C6 | -0.042 | 0.401 | 0.903 | 10.1 | 179.9 | 155.2 |
| C7 | 0.939 | 1.394 | 1.670 | -62.5 | -144.7 | 98.0 |
| C8 | 2.235 | 1.160 | 1.187 | -34.7 | 373.9 | -38.6 |
| F9 | 3.224 | 1.852 | 1.972 | -11.5 | 3.8 | 1.3 |
| O10 | -1.289 | 0.606 | 1.357 | -17.5 | -36.5 | 27.7 |
| C11 | -1.510 | 1.204 | 2.634 | -294.4 | 244.2 | -395.0 |
| H12 | 1.787 | -0.761 | -1.666 | -9.9 | -19.0 | -31.1 |
| H13 | 1.334 | -1.884 | -3.367 | 39.8 | 16.4 | 31.1 |
| H14 | -0.774 | -2.409 | -3.925 | 23.4 | -51.1 | -68.6 |
| H15 | -1.935 | -1.284 | -3.376 | 38.9 | -67.5 | 34.2 |
| H16 | -1.736 | -2.975 | -2.284 | 30.5 | 14.0 | -39.6 |
| H17 | -1.169 | -1.175 | -0.274 | -115.2 | -133.4 | 111.2 |
| H18 | -1.560 | 0.182 | -1.233 | 45.4 | -52.0 | 6.7 |
| H19 | 0.877 | 0.840 | 2.794 | 12.6 | 28.5 | -53.8 |
| H20 | 0.549 | 2.303 | 1.980 | -8.5 | 47.2 | -15.0 |
| H21 | 2.573 | 0.374 | 1.202 | 117.7 | -345.4 | -2.1 |
| H22 | 2.334 | 1.637 | 0.197 | 1.8 | -11.9 | 3.0 |
| H23 | -2.873 | 1.192 | 2.456 | 90.6 | -9.5 | 39.3 |
| H24 | -1.181 | 0.879 | 3.351 | 146.0 | -141.4 | 310.7 |
| H25 | -1.571 | 2.536 | 2.404 | 25.6 | -90.4 | 30.6 |

Bond to hydrogen, length, relaxed length, force on H away from its neighbour:
C1–H12 1.127 1.079 -35.3
C1–H13 1.137 1.082 -28.3
C3–H14 1.008 1.087 76.7
C3–H15 1.394 1.091 -83.5
C3–H16 1.147 1.091 -48.8
C4–H17 0.926 1.095 206.9
C4–H18 1.310 1.096 -67.5
C7–H19 1.255 1.092 -61.4
C7–H20 1.037 1.092 40.1
C8–H21 0.856 1.086 363.7
C8–H22 1.103 1.087 -7.7
C11–H23 1.375 1.085 -94.8
C11–H24 0.853 1.090 371.3
C11–H25 1.353 1.088 -95.3

C=C/C=C(\C#N)C(=O)C=O

Energy above the relaxed shape: 79.2 kcal/mol

| atom | x (Å) | y (Å) | z (Å) | Fx (kcal/mol/Å) | Fy (kcal/mol/Å) | Fz (kcal/mol/Å) |
| --- | --- | --- | --- | --- | --- | --- |
| C1 | -0.587 | -2.532 | 1.274 | 71.0 | -99.5 | -40.9 |
| C2 | 0.083 | -1.802 | 0.396 | 41.6 | -97.5 | -61.7 |
| C3 | -0.061 | -0.489 | 0.321 | -35.3 | 212.5 | -37.1 |
| C4 | 0.362 | 0.484 | -0.695 | 32.6 | -180.8 | 0.8 |
| C5 | 1.245 | -0.165 | -1.825 | -362.1 | 263.0 | 356.2 |
| N6 | 1.931 | -0.633 | -2.438 | 328.7 | -229.9 | -304.6 |
| C7 | 0.171 | 1.858 | -0.800 | -96.9 | -4.7 | 127.2 |
| O8 | 0.703 | 2.524 | -1.562 | 74.2 | 93.5 | -115.2 |
| C9 | -0.730 | 2.646 | 0.305 | 57.2 | -101.9 | -54.1 |
| O10 | -1.138 | 2.100 | 1.255 | -37.7 | -22.6 | 63.4 |
| H11 | -1.218 | -2.165 | 1.900 | -85.8 | 68.9 | 88.6 |
| H12 | -0.480 | -3.615 | 1.487 | 5.2 | 15.5 | -23.3 |
| H13 | 0.653 | -2.228 | -0.465 | -2.6 | -4.9 | 27.7 |
| H14 | -0.711 | 0.034 | 1.060 | 15.7 | -14.5 | -7.9 |
| H15 | -0.727 | 3.631 | 0.157 | -5.8 | 102.7 | -19.2 |

Bond to hydrogen, length, relaxed length, force on H away from its neighbour:
C1–H11 0.962 1.082 140.3
C1–H12 1.109 1.079 -19.1
C2–H13 1.117 1.082 -20.8
C3–H14 1.115 1.081 -21.2
C9–H15 0.996 1.101 104.4

C=COCC=O

Energy above the relaxed shape: 76.6 kcal/mol

| atom | x (Å) | y (Å) | z (Å) | Fx (kcal/mol/Å) | Fy (kcal/mol/Å) | Fz (kcal/mol/Å) |
| --- | --- | --- | --- | --- | --- | --- |
| C1 | -0.495 | -0.580 | -1.383 | -77.0 | 98.7 | -204.4 |
| C2 | 0.040 | -1.285 | -0.540 | 127.3 | -136.0 | 118.9 |
| O3 | 0.374 | -0.840 | 0.754 | 139.5 | -321.2 | -154.4 |
| C4 | -0.148 | 0.137 | 1.153 | -155.2 | 234.4 | 177.7 |
| C5 | 0.546 | 1.367 | 0.672 | -84.9 | 172.5 | 69.2 |
| O6 | 0.164 | 2.637 | 0.918 | 44.9 | -152.1 | -33.7 |
| H7 | -0.511 | -0.902 | -2.551 | -6.0 | 13.2 | 74.0 |
| H8 | -0.755 | 0.454 | -1.223 | -8.0 | 0.6 | 0.9 |
| H9 | 0.525 | -2.293 | -0.789 | -22.3 | 37.1 | 19.8 |
| H10 | -0.064 | -0.030 | 2.338 | -6.5 | 39.2 | -41.1 |
| H11 | -1.246 | 0.156 | 0.980 | 2.8 | 14.5 | 0.6 |
| H12 | 1.452 | 1.151 | 0.215 | 45.4 | -0.8 | -27.6 |

Bond to hydrogen, length, relaxed length, force on H away from its neighbour:
C1–H7 1.212 1.078 -74.8
C1–H8 1.078 1.079 2.6
C2–H9 1.146 1.079 -46.4
C4–H10 1.200 1.089 -46.5
C4–H11 1.112 1.091 -2.6
C5–H12 1.037 1.104 52.0

N#Cc1ccc(CC(=O)F)cc1

Energy above the relaxed shape: 42.6 kcal/mol

| atom | x (Å) | y (Å) | z (Å) | Fx (kcal/mol/Å) | Fy (kcal/mol/Å) | Fz (kcal/mol/Å) |
| --- | --- | --- | --- | --- | --- | --- |
| N1 | -1.802 | 2.868 | 3.356 | 68.8 | -107.7 | -140.8 |
| C2 | -1.356 | 2.125 | 2.437 | -88.8 | 122.5 | 193.0 |
| C3 | -0.926 | 1.198 | 1.503 | 16.2 | 113.2 | -79.6 |
| C4 | -0.930 | -0.124 | 1.643 | 31.0 | -55.4 | -48.4 |
| C5 | -0.455 | -0.935 | 0.581 | -5.1 | -48.1 | 34.8 |
| C6 | 0.031 | -0.420 | -0.623 | -29.2 | 37.3 | 32.3 |
| C7 | 0.504 | -1.318 | -1.681 | -7.7 | -15.1 | -60.1 |
| C8 | 1.933 | -1.680 | -1.479 | 13.2 | 31.9 | 22.9 |
| O9 | 2.382 | -2.681 | -1.057 | 9.9 | 2.5 | -10.6 |
| F10 | 2.720 | -0.500 | -1.616 | -16.4 | -38.8 | -1.4 |
| C11 | -0.031 | 0.977 | -0.800 | -19.6 | 54.6 | 44.7 |
| C12 | -0.538 | 1.924 | 0.290 | 34.9 | -197.9 | -41.1 |
| H13 | -1.160 | -0.534 | 2.568 | -14.3 | -19.1 | 30.8 |
| H14 | -0.454 | -2.083 | 0.812 | 2.6 | 51.8 | -18.1 |
| H15 | 0.409 | -0.847 | -2.699 | 2.8 | -5.0 | 23.5 |
| H16 | -0.101 | -2.241 | -1.740 | 10.1 | 8.2 | 6.3 |
| H17 | 0.314 | 1.402 | -1.754 | -4.3 | -3.2 | 12.7 |
| H18 | -0.497 | 2.917 | 0.115 | -4.1 | 68.1 | -0.8 |

Bond to hydrogen, length, relaxed length, force on H away from its neighbour:
C4–H13 1.038 1.080 38.2
C5–H14 1.171 1.082 -54.4
C7–H15 1.126 1.089 -23.6
C7–H16 1.105 1.087 -12.7
C11–H17 1.100 1.082 -13.6
C12–H18 1.009 1.080 67.0